Computed enthalpies of isomers (isolated molecules, 298.15 K):

**C4H8N2O4S2 (±0.5 kcal/mol)**

isomer	enthalpy above the lowest of these (kcal/mol)
CS(=O)(=O)NC(=S)NCC(=O)O	0.0
COC(=O)NC(=S)NS(C)(=O)=O	6.6
CS(=O)(=O)CNS(=O)(=O)CC#N	38.6
CS(=O)(=O)CS(=O)(=O)NCC#N	39.4
CS(=O)(=O)[C@]1([N+](=O)[O-])CNCS1	92.5

**C10H10O3 (±0.2 kcal/mol)**

isomer	enthalpy above the lowest of these (kcal/mol)
O=C1O[C@H](c2ccccc2)C[C@@H]1O	0.0
O=C1O[C@H](c2ccccc2)C[C@H]1O	0.5

**C10H13ClO (±0.2 kcal/mol)**

isomer	enthalpy above the lowest of these (kcal/mol)
C#CC[C@H](C=C)OC/C=C/CCl	0.0
C#CC[C@H](C=C)OC/C=C\CCl	1.3